# Computed conformers (isolated molecules, atoms numbered as in the SMILES, hydrogens last, machine-learned potential, ±0.4 kJ/mol)

## CC(C)/C=C/C=C\Oc1ccccc1

conformer	shape	ΔE (kJ/mol)
1	C1-C2-C4-C5 119°; C4-C5-C6-C7 -179°; C6-C7-O8-C9 -149°; C7-O8-C9-C10 -155°	0.00
2	C1-C2-C4-C5 -122°; C4-C5-C6-C7 177°; C6-C7-O8-C9 152°; C7-O8-C9-C10 154°	0.03
3	C1-C2-C4-C5 0°; C4-C5-C6-C7 -179°; C6-C7-O8-C9 -151°; C7-O8-C9-C10 28°	0.98
4	C1-C2-C4-C5 123°; C4-C5-C6-C7 -179°; C6-C7-O8-C9 -151°; C7-O8-C9-C10 -153°	0.99
5	C1-C2-C4-C5 -4°; C4-C5-C6-C7 177°; C6-C7-O8-C9 151°; C7-O8-C9-C10 -28°	1.08

## CC(C)/C=C\C=C/Oc1ccccc1

conformer	shape	ΔE (kJ/mol)
1	C1-C2-C4-C5 114°; C4-C5-C6-C7 -178°; C6-C7-O8-C9 -154°; C7-O8-C9-C10 28°	0.00
2	C1-C2-C4-C5 -117°; C4-C5-C6-C7 -177°; C6-C7-O8-C9 -153°; C7-O8-C9-C10 32°	0.05
3	C1-C2-C4-C5 117°; C4-C5-C6-C7 -49°; C6-C7-O8-C9 147°; C7-O8-C9-C10 157°	7.94
4	C1-C2-C4-C5 -65°; C4-C5-C6-C7 -179°; C6-C7-O8-C9 149°; C7-O8-C9-C10 154°	12.66

## CC(C)/C=C\C=C\Oc1ccccc1

conformer	shape	ΔE (kJ/mol)
1	C1-C2-C4-C5 127°; C4-C5-C6-C7 179°; C6-C7-O8-C9 152°; C7-O8-C9-C10 154°	0.00
2	C1-C2-C4-C5 130°; C4-C5-C6-C7 178°; C6-C7-O8-C9 -153°; C7-O8-C9-C10 -153°	0.10
3	C1-C2-C4-C5 128°; C4-C5-C6-C7 179°; C6-C7-O8-C9 3°; C7-O8-C9-C10 -100°	2.12
4	C1-C2-C4-C5 -64°; C4-C5-C6-C7 180°; C6-C7-O8-C9 152°; C7-O8-C9-C10 153°	12.06
5	C1-C2-C4-C5 -63°; C4-C5-C6-C7 179°; C6-C7-O8-C9 4°; C7-O8-C9-C10 81°	12.55

## CC(C)/C=C/C=C\S

conformer	shape	ΔE (kJ/mol)
1	C1-C2-C4-C5 119°; C4-C5-C6-C7 180°; C6-C7-S8-H20 180°	0.00
2	C1-C2-C4-C5 -121°; C4-C5-C6-C7 -178°; C6-C7-S8-H20 -178°	0.84
3	C1-C2-C4-C5 -117°; C4-C5-C6-C7 -178°; C6-C7-S8-H20 4°	2.39
4	C1-C2-C4-C5 -1°; C4-C5-C6-C7 -178°; C6-C7-S8-H20 6°	3.26
5	C1-C2-C4-C5 -117°; C4-C5-C6-C7 45°; C6-C7-S8-H20 7°	12.21